**Calculated isomers (gas phase, 298.15 K)**

C9H17NO (±0.9 kJ/mol)

isomer,ΔH relative to the lowest isomer listed (kJ/mol)
CC(C)[C@@H]1CCC[C@H](C=O)N1,0.0
CC(C)[C@@H]1CCC[C@@H](C=O)N1,3.4

C8H18N2O2 (±0.9 kJ/mol)

isomer,ΔH relative to the lowest isomer listed (kJ/mol)
CN(C)[C@@H]1CO[C@@H](CO)[C@H](N)C1,0.0
CN(C)[C@@H]1CO[C@@H](CO)[C@@H](N)C1,7.6
CN(C)[C@@H]1CO[C@H](CO)[C@H](N)C1,15.8

C5H4F3NO2 (±0.9 kJ/mol)

isomer,ΔH relative to the lowest isomer listed (kJ/mol)
C=C(/C=C/C(F)(F)F)[N+](=O)[O-],0.0
C=C(/C=C\C(F)(F)F)[N+](=O)[O-],11.2

C19H26N2O2S (±1.4 kJ/mol)

isomer,ΔH relative to the lowest isomer listed (kJ/mol)
CC(=O)N[C@@]1(/C=N/c2ccccc2)OC[C@@H]2C[C@@H](C(C)C)C[C@@H]2S1,0.0
CC(=O)N[C@@]1(/C=N/c2ccccc2)OC[C@@H]2C[C@@H](C(C)C)C[C@H]2S1,5.4
CC(=O)N[C@@]1(/C=N\c2ccccc2)OC[C@@H]2C[C@H](C(C)C)C[C@H]2S1,21.8

C6H7BClNO2 (±2 kJ/mol)

isomer,ΔH relative to the lowest isomer listed (kJ/mol)
Nc1ccc(Cl)cc1B(O)O,0.0
Cc1cc(B(O)O)ncc1Cl,9.9
OB(O)c1cccnc1CCl,25.9
OB(O)c1ncccc1CCl,28.4
OB(O)[C@@H](Cl)c1cccnc1,46.0

C8H15NO2 (±0.9 kJ/mol)

isomer,ΔH relative to the lowest isomer listed (kJ/mol)
COC(=O)[C@@H]1CC[C@H](CN)C1,0.0
COC(=O)[C@@H]1CC[C@@H](CN)C1,0.1

C11H12N2O4 (±1.1 kJ/mol)

isomer,ΔH relative to the lowest isomer listed (kJ/mol)
Nc1ccc(CC(=O)O/N=C/CC(=O)O)cc1,0.0
Nc1ccc(CC(=O)O/N=C\CC(=O)O)cc1,4.1

C3H7BO3S (±0.8 kJ/mol)

isomer,ΔH relative to the lowest isomer listed (kJ/mol)
OB(O)/C=C\OCS,0.0
OB(O)/C=C/OCS,3.4